# Calculated conformers (gas phase, atoms numbered as in the SMILES, hydrogens last, machine-learned potential, ±0.1 kcal/mol)

## O=S(=O)(Nc1ccc2ccccc2n1)c1ccccc1

conformer,shape,ΔE (kcal/mol)
1,O1-S2-N4-C5 -172°; S2-N4-C5-C6 -51°; O1-S2-C15-C16 23°,0.00
2,O1-S2-N4-C5 171°; S2-N4-C5-C6 53°; O1-S2-C15-C16 -22°,0.00
3,O1-S2-N4-C5 -170°; S2-N4-C5-C6 -54°; O1-S2-C15-C16 26°,0.01

## CC(=O)n1cncn1

conformer,shape,ΔE (kcal/mol)
1,C1-C2-N4-C5 -179°,0.00
2,C1-C2-N4-C5 0°,5.22